Isomers (calculated, gas phase, 298.15 K)

**C9H15NO2 (±0.9 kJ/mol)**

isomer,ΔH relative to the lowest isomer listed (kJ/mol)
C=C[C@H]1CCC[C@@H](OC(C)=O)N1,6
C=C[C@H]1CCC[C@H](OC(C)=O)N1,0

**C10H13BO (±2 kJ/mol)**

isomer,ΔH relative to the lowest isomer listed (kJ/mol)
C=CCBCOc1ccccc1,139
CC(=O)CCBc1ccccc1,20
B(CC1CC1)Oc1ccccc1,1
CC(=O)CBc1ccc(C)cc1,0

**C5H7NO3 (±1.7 kJ/mol)**

isomer,ΔH relative to the lowest isomer listed (kJ/mol)
COc1cc(CO)on1,245
C#C[C@H](O)C(=O)OCN,214
OCCc1cc(O)on1,188
CC#CN(CO)C(=O)O,159
Nc1oc(CO)cc1O,132
N#CC[C@H](O)C(=O)CO,101
CCOC(=O)[C@H](O)C#N,76
C[C@H](O)C(=O)OCC#N,74
O=CN(C(=O)O)C1CC1,44
C=CCN(C=O)C(=O)O,15
C=C(C)N(C=O)C(=O)O,2
C=CN(C(C)=O)C(=O)O,0

**C14H21N7OS (±4 kJ/mol)**

isomer,ΔH relative to the lowest isomer listed (kJ/mol)
CN(C)CN/C(=C/[C@]12CCN[C@H]1[C@@H](C#N)CCO2)c1nnns1,154
C[C@](O)([C@@H]1c2nnsc2N[C@H]2CC[C@H](NN)C[C@H]21)n1ccnc1,0

**C9H14N2O2S (±1 kJ/mol)**

isomer,ΔH relative to the lowest isomer listed (kJ/mol)
CO[C@H]1CSC[C@H](N(C#N)C(C)=O)C1,2
CO[C@H]1CSC[C@@H](N(C#N)C(C)=O)C1,0

**C13H16O2 (±1 kJ/mol)**

isomer,ΔH relative to the lowest isomer listed (kJ/mol)
CCC/C=C\c1cccc(OC(C)=O)c1,5
CCC/C=C/c1cccc(OC(C)=O)c1,0

**C7H11ClO (±1.7 kJ/mol)**

isomer,ΔH relative to the lowest isomer listed (kJ/mol)
CC#C[C@H](Cl)CCCO,182
COC/C=C/C=C/CCl,169
O=C[C@H](CCl)C1CCC1,115
CO[C@H]1C=CCC[C@@H]1Cl,90
C=CC[C@H](Cl)CCC=O,84
CCCC(=O)/C=C/CCl,64
OCC1=CCC[C@H]1CCl,63
O=C[C@@H]1CC[C@@H](Cl)CC1,0

**C6H9NO (±0.8 kJ/mol)**

isomer,ΔH relative to the lowest isomer listed (kJ/mol)
NC(=O)/C=C/C1CC1,2
NC(=O)/C=C\C1CC1,0